Computed forces (±0.009 eV/Å), one bond to hydrogen stretched or pressed. Atoms in the order of the SMILES, hydrogens last

molecule	bond	relaxed length (Å)	length (Å)	force on H, away from its neighbour (eV/Å)	energy above the relaxed shape (eV)
C=CCBCCCl	C3–H12	1.086	0.956	6.466	0.370
O=C1OC[C@H]([C@H]2CO2)[C@H]1[N+](=O)[O-]	C7–H18	1.082	1.297	-4.115	0.547
C#CCP	C3–H7	1.090	1.309	-3.882	0.520
COc1ccc(OP(=O)(O)O)cc1	C1–H15	1.091	1.003	3.683	0.148
CCCCC	C5–H15	1.089	1.003	3.700	0.147
F/N=C/C=C\[C@H]1CO1	C7–H13	1.082	1.190	-2.718	0.162
C#CC/C=N/C(=O)CC1CC1	C9–H18	1.080	1.188	-2.779	0.168
CC(=O)/C=C(/C)C1CC1	C6–H15	1.091	1.003	3.683	0.147